Conformers, calculated (gas phase, atoms numbered as in the SMILES, hydrogens last, ±0.4 kJ/mol)

**C=COC(=O)CCF**

| conformer | shape | relative energy (kJ/mol) |
| --- | --- | --- |
| 1 | C1-C2-O3-C4 180°; C2-O3-C4-O5 0°; O3-C4-C6-C7 -180°; C4-C6-C7-F8 180° | 0.00 |
| 2 | C1-C2-O3-C4 180°; C2-O3-C4-O5 -1°; O3-C4-C6-C7 151°; C4-C6-C7-F8 -71° | 0.15 |
| 3 | C1-C2-O3-C4 -175°; C2-O3-C4-O5 2°; O3-C4-C6-C7 53°; C4-C6-C7-F8 60° | 2.60 |
| 4 | C1-C2-O3-C4 -1°; C2-O3-C4-O5 0°; O3-C4-C6-C7 180°; C4-C6-C7-F8 -180° | 12.83 |
| 5 | C1-C2-O3-C4 0°; C2-O3-C4-O5 2°; O3-C4-C6-C7 48°; C4-C6-C7-F8 61° | 15.53 |

**O=C[C@@H](/C=C/[N+](=O)[O-])C(F)(F)F**

| conformer | shape | relative energy (kJ/mol) |
| --- | --- | --- |
| 1 | O1-C2-C3-C4 10°; C2-C3-C4-C5 -123°; C4-C5-N6-O7 2°; C2-C3-C9-F10 58° | 0.00 |
| 2 | O1-C2-C3-C4 16°; C2-C3-C4-C5 12°; C4-C5-N6-O7 -176°; C2-C3-C9-F10 -62° | 3.79 |
| 3 | O1-C2-C3-C4 74°; C2-C3-C4-C5 120°; C4-C5-N6-O7 179°; C2-C3-C9-F10 177° | 4.07 |

**O=C[C@@H](/C=C\[N+](=O)[O-])C(F)(F)F**

| conformer | shape | relative energy (kJ/mol) |
| --- | --- | --- |
| 1 | O1-C2-C3-C4 7°; C2-C3-C4-C5 -75°; C4-C5-N6-O7 177°; C2-C3-C9-F10 -62° | 0.00 |
| 2 | O1-C2-C3-C4 55°; C2-C3-C4-C5 38°; C4-C5-N6-O7 -170°; C2-C3-C9-F10 53° | 13.55 |
| 3 | O1-C2-C3-C4 -154°; C2-C3-C4-C5 47°; C4-C5-N6-O7 168°; C2-C3-C9-F10 -60° | 22.42 |

**O=C(CC1CCC1)O/N=C\OC(F)(F)F**

| conformer | shape | relative energy (kJ/mol) |
| --- | --- | --- |
| 1 | O1-C2-C3-C4 -14°; C2-C3-C4-C5 -68°; O1-C2-O8-N9 -1°; C2-O8-N9-C10 -179°; N9-C10-O11-C12 180° | 0.00 |
| 2 | O1-C2-C3-C4 -3°; C2-C3-C4-C5 -174°; O1-C2-O8-N9 0°; C2-O8-N9-C10 -179°; N9-C10-O11-C12 -180° | 0.05 |
| 3 | O1-C2-C3-C4 80°; C2-C3-C4-C5 174°; O1-C2-O8-N9 -3°; C2-O8-N9-C10 179°; N9-C10-O11-C12 179° | 1.15 |
| 4 | O1-C2-C3-C4 -92°; C2-C3-C4-C5 170°; O1-C2-O8-N9 3°; C2-O8-N9-C10 -176°; N9-C10-O11-C12 -179° | 1.78 |

**Cc1ccc(CC(CN)CN)cc1**

| conformer | shape | relative energy (kJ/mol) |
| --- | --- | --- |
| 1 | C4-C5-C6-C7 109°; C5-C6-C7-C8 -62°; C6-C7-C8-N9 176°; C7-C8-N9-H24 -62°; C6-C7-C10-N11 -161°; hydrogen bond N11-H···N9 2.23 Å | 0.00 |
| 2 | C4-C5-C6-C7 104°; C5-C6-C7-C8 -62°; C6-C7-C8-N9 -174°; C7-C8-N9-H24 -166°; C6-C7-C10-N11 71° | 0.65 |
| 3 | C4-C5-C6-C7 -111°; C5-C6-C7-C8 -177°; C6-C7-C8-N9 -180°; C7-C8-N9-H24 67°; C6-C7-C10-N11 65° | 1.23 |
| 4 | C4-C5-C6-C7 74°; C5-C6-C7-C8 -174°; C6-C7-C8-N9 -73°; C7-C8-N9-H24 54°; C6-C7-C10-N11 174° | 2.67 |
| 5 | C4-C5-C6-C7 88°; C5-C6-C7-C8 -61°; C6-C7-C8-N9 -59°; C7-C8-N9-H24 -180°; C6-C7-C10-N11 167° | 3.79 |

**CSc1cc2nc(C)cc([C@@H](N)B(O)O)c2nn1**

| conformer | shape | relative energy (kJ/mol) |
| --- | --- | --- |
| 1 | C1-S2-C3-C4 178°; C9-C10-C11-N12 116°; C10-C11-N12-H28 55°; C10-C11-B13-O14 36°; C11-B13-O14-H30 178°; hydrogen bond O15-H···N12 2.19 Å | 0.00 |
| 2 | C1-S2-C3-C4 178°; C9-C10-C11-N12 122°; C10-C11-N12-H28 55°; C10-C11-B13-O14 33°; C11-B13-O14-H30 -6°; hydrogen bond O15-H···N12 2.18 Å | 11.12 |
| 3 | C1-S2-C3-C4 -179°; C9-C10-C11-N12 -104°; C10-C11-N12-H28 47°; C10-C11-B13-O14 -140°; C11-B13-O14-H30 0°; hydrogen bond O14-H···N12 2.13 Å | 18.37 |
| 4 | C1-S2-C3-C4 180°; C9-C10-C11-N12 102°; C10-C11-N12-H28 -40°; C10-C11-B13-O14 47°; C11-B13-O14-H30 179° | 29.13 |